Geometry, computed (isolated molecules, Å, at the energy minimum):

O/N=C/[C@@H]1Cc2ccc(Cc3ccccc3)cc2[C@H](B(O)O)C1, C18H20BNO3:

Rotational constants (GHz): 0.529, 0.129, 0.111

43
O/N=C/[C@@H]1Cc2ccc(Cc3ccccc3)cc2[C@H](B(O)O)C1 C18H20BNO3
C -3.166 2.330 0.403
C -0.079 -1.313 2.444
H -1.350 0.173 -1.320
C -0.733 -0.132 2.761
O 4.492 -5.489 -0.714
H -1.639 5.541 -1.090
C 0.571 -1.483 1.220
H 1.732 -3.157 1.854
H 3.155 -1.995 0.217
O 0.945 0.027 -3.491
O -1.003 0.201 -2.216
C -2.047 2.904 1.011
C 1.228 -0.543 -1.057
H -0.684 2.922 2.649
H 2.398 -1.943 -2.208
C -0.732 0.932 1.861
H -3.591 1.426 0.821
H -1.240 -0.032 3.713
H 0.329 0.287 -4.180
C -0.076 0.764 0.646
C 1.281 -2.781 0.934
C -1.412 2.240 2.205
H -0.069 -2.127 3.159
H 2.118 0.097 -1.045
H -2.168 2.049 2.969
H 0.854 -2.591 -1.684
C -3.181 4.061 -1.274
H -0.641 4.517 0.923
C 0.560 -0.432 0.296
H 0.556 -3.536 0.610
B 0.332 -0.063 -2.278
H -0.062 1.590 -0.057
H -3.617 4.505 -2.157
H -4.595 2.446 -1.189
C -3.730 2.902 -0.729
H 5.433 -5.528 -0.529
H 2.280 -4.732 -0.922
C 1.703 -1.972 -1.371
C -1.509 4.064 0.461
N 4.161 -4.183 -0.315
C 2.923 -3.958 -0.503
C -2.071 4.641 -0.675
C 2.344 -2.629 -0.151

CNC1([N+](=O)[O-])C[C@@H]2CCCC[C@H]2C1, C10H18N2O2:

Rotational constants (GHz): 1.375, 0.420, 0.412

32
CNC1([N+](=O)[O-])C[C@@H]2CCCC[C@H]2C1 C10H18N2O2
H 0.765 -0.690 -4.125
H -0.439 0.805 4.122
N -1.307 1.769 1.778
C 0.631 0.260 -0.825
H 1.607 1.088 -2.573
H -0.368 -2.688 -3.174
C -0.445 -1.725 -2.668
O -2.389 1.507 1.279
H 1.404 2.007 0.279
H 1.517 -0.303 -0.507
C -0.582 -0.543 1.053
H 1.210 1.838 2.576
H 1.673 -1.366 -2.786
H 0.313 -2.490 -0.794
H 1.262 0.424 4.430
H -1.481 -0.032 -0.818
H 0.164 -1.249 1.423
H -0.151 1.080 -2.642
N 0.884 0.891 2.440
H -1.365 -1.253 -3.026
C 0.452 0.321 3.712
C -0.080 0.870 1.402
H -1.442 -2.519 -0.915
C 0.721 0.503 -2.320
C 0.476 1.469 0.089
H -0.245 2.164 -0.344
C -0.555 -1.929 -1.155
H -1.543 -0.772 1.507
O -1.087 2.723 2.508
H 0.248 -0.740 3.588
C 0.747 -0.844 -3.046
C -0.595 -0.577 -0.470

CN[C@@]1([N+](=O)[O-])C[C@H]2CCCC[C@H]2C1, C10H18N2O2:

Rotational constants (GHz): 1.308, 0.478, 0.426

32
CN[C@@]1([N+](=O)[O-])C[C@H]2CCCC[C@H]2C1 C10H18N2O2
C -0.171 1.285 -0.067
H 2.986 -0.367 2.040
H -0.672 -1.442 0.019
H -2.850 -0.730 0.142
C -2.954 0.260 -0.312
H 0.075 -1.731 -1.552
H -0.167 2.323 -0.408
C 2.906 -1.370 1.628
H 2.988 -2.075 2.452
H -2.734 2.314 0.281
H 1.488 -2.500 0.698
H -0.013 0.640 -2.104
H -2.291 1.315 -2.051
C -1.120 1.168 1.128
H -4.000 0.360 -0.603
H 3.741 -1.537 0.942
C -0.577 0.347 -1.215
O 2.819 -2.000 -1.358
C -2.579 1.321 0.715
H -2.297 -0.424 -2.260
N 2.363 -0.874 -1.239
C 1.247 0.820 0.300
H -3.227 1.252 1.590
C -2.066 0.371 -1.547
H 1.997 1.377 -0.254
H 1.440 0.937 1.365
N 1.602 -1.541 1.000
O 2.617 0.060 -1.982
H -0.982 0.195 1.609
C 1.309 -0.671 -0.079
C -0.034 -1.003 -0.748
H -0.846 1.919 1.872

CN[C@]1([N+](=O)[O-])C[C@H]2CCCC[C@H]2C1, C10H18N2O2:

Rotational constants (GHz): 1.287, 0.484, 0.448

32
CN[C@]1([N+](=O)[O-])C[C@H]2CCCC[C@H]2C1 C10H18N2O2
N 2.376 0.485 -1.151
H -3.238 -0.956 1.968
N 2.206 -0.652 1.010
H 0.707 -1.114 -1.922
O 3.242 -0.088 1.329
C 3.313 -0.466 -1.738
H 3.930 -0.978 -0.994
C -0.746 0.914 -0.480
C 0.535 1.045 0.344
C -2.531 0.986 1.331
H -1.716 -2.274 0.507
C 1.445 -0.054 -0.224
H 1.007 2.023 0.258
H 0.685 -2.102 -0.456
C -1.961 1.648 0.080
H 2.772 -1.213 -2.315
H -1.702 2.690 0.280
C -1.529 -1.211 0.676
H -3.553 -0.587 0.280
H 0.333 0.856 1.399
H -2.738 1.662 -0.689
H -0.810 -1.158 1.497
H -3.442 1.503 1.634
H 3.968 0.070 -2.420
C -2.810 -0.492 1.079
C -0.921 -0.609 -0.590
C 0.509 -1.105 -0.852
H -1.828 1.080 2.164
H -1.572 -0.854 -1.433
H -0.527 1.302 -1.479
O 1.712 -1.590 1.613
H 2.887 1.236 -0.707

C#Cc1ccc(/C(N)=C(/O)Cl)c2c1CC[C@@H](C(F)(F)F)O2, C14H11ClF3NO2:

Rotational constants (GHz): 0.296, 0.249, 0.149

32
C#Cc1ccc(/C(N)=C(/O)Cl)c2c1CC[C@@H](C(F)(F)F)O2 C14H11ClF3NO2
F -0.624 2.653 -2.652
C 2.844 0.425 3.976
H 0.611 -3.490 0.507
C 1.453 -0.545 1.955
C 0.861 1.832 1.301
H -0.727 -0.615 -2.722
O -2.439 -3.453 -2.345
C -0.893 1.928 -0.417
Cl -2.340 -3.721 0.185
H -1.657 1.959 0.367
C 1.385 -1.921 1.744
H 3.401 0.809 4.794
C -1.483 2.619 -1.631
C 2.211 -0.024 3.051
F -2.588 2.009 -2.055
C 0.390 2.575 0.060
C 0.655 -2.424 0.678
C -0.804 -2.087 -1.335
C 0.781 0.343 1.097
F -1.803 3.880 -1.324
H 1.129 2.500 -0.738
O -0.679 0.590 -0.818
C -0.036 -1.577 -0.185
H 1.912 -2.586 2.413
H 1.886 2.108 1.548
N -0.556 -1.612 -2.672
C -1.780 -3.009 -1.266
H 0.251 2.116 2.163
H -2.031 -2.951 -3.076
H 0.221 3.628 0.273
H 0.412 -1.763 -2.928
C 0.037 -0.196 0.052